# Conformers, computed (gas phase, atoms numbered as in the SMILES, hydrogens last, machine-learned potential, ±0.1 kcal/mol)

## C[P@@](CCCO)[C@@H]1Cc2cnncc21

conformer	shape	energy above the lowest (kcal/mol)
1	C1-P2-C3-C4 169°; P2-C3-C4-C5 57°; C3-C4-C5-O6 -75°; C4-C5-O6-H24 75°; C1-P2-C7-C8 60°	0.00
2	C1-P2-C3-C4 168°; P2-C3-C4-C5 -173°; C3-C4-C5-O6 65°; C4-C5-O6-H24 -179°; C1-P2-C7-C8 54°	0.01
3	C1-P2-C3-C4 -166°; P2-C3-C4-C5 -164°; C3-C4-C5-O6 62°; C4-C5-O6-H24 71°; C1-P2-C7-C8 -57°	0.47
4	C1-P2-C3-C4 -70°; P2-C3-C4-C5 -59°; C3-C4-C5-O6 75°; C4-C5-O6-H24 -72°; C1-P2-C7-C8 62°	0.48

## C[P@@](CCCO)C[C@@]1(C)CS[C@H]2NCS[C@H]2C1

conformer	shape	energy above the lowest (kcal/mol)
1	C1-P2-C3-C4 -68°; P2-C3-C4-C5 -60°; C3-C4-C5-O6 75°; C4-C5-O6-H27 -70°; C1-P2-C7-C8 94°	0.00
2	C1-P2-C3-C4 -81°; P2-C3-C4-C5 -61°; C3-C4-C5-O6 -53°; C4-C5-O6-H27 88°; C1-P2-C7-C8 171°	0.16
3	C1-P2-C3-C4 -177°; P2-C3-C4-C5 68°; C3-C4-C5-O6 61°; C4-C5-O6-H27 -174°; C1-P2-C7-C8 98°	0.77
4	C1-P2-C3-C4 -74°; P2-C3-C4-C5 179°; C3-C4-C5-O6 -64°; C4-C5-O6-H27 179°; C1-P2-C7-C8 96°	1.12
5	C1-P2-C3-C4 -177°; P2-C3-C4-C5 178°; C3-C4-C5-O6 65°; C4-C5-O6-H27 -68°; C1-P2-C7-C8 100°; C7 on C8 equatorial; C9 on C8 axial; N13 on C12 axial; S15 on C16 equatorial	1.13

## C[P@@](CCCO)C[C@]1(C)CS[C@@H]2NCS[C@H]2C1

conformer	shape	energy above the lowest (kcal/mol)
1	C1-P2-C3-C4 -177°; P2-C3-C4-C5 68°; C3-C4-C5-O6 62°; C4-C5-O6-H27 -173°; C1-P2-C7-C8 106°; C7 on C8 axial; C9 on C8 equatorial; N13 on C12 equatorial; S15 on C16 equatorial	0.00
2	C1-P2-C3-C4 -75°; P2-C3-C4-C5 -66°; C3-C4-C5-O6 -179°; C4-C5-O6-H27 61°; C1-P2-C7-C8 160°; C7 on C8 axial; C9 on C8 equatorial; N13 on C12 equatorial; S15 on C16 equatorial	0.56
3	C1-P2-C3-C4 54°; P2-C3-C4-C5 -179°; C3-C4-C5-O6 63°; C4-C5-O6-H27 -178°; C1-P2-C7-C8 99°; C7 on C8 axial; C9 on C8 equatorial; N13 on C12 equatorial; S15 on C16 equatorial	0.59
4	C1-P2-C3-C4 -86°; P2-C3-C4-C5 -69°; C3-C4-C5-O6 74°; C4-C5-O6-H27 -51°; C1-P2-C7-C8 166°; C7 on C8 axial; C9 on C8 equatorial; N13 on C12 equatorial; S15 on C16 equatorial	0.80
5	C1-P2-C3-C4 -90°; P2-C3-C4-C5 61°; C3-C4-C5-O6 60°; C4-C5-O6-H27 -68°; C1-P2-C7-C8 101°; C7 on C8 axial; C9 on C8 equatorial; N13 on C12 equatorial; S15 on C16 equatorial	1.56

## C[P@@](CCCO)Cc1cn[nH]n1

conformer	shape	energy above the lowest (kcal/mol)
1	C1-P2-C3-C4 172°; P2-C3-C4-C5 -165°; C3-C4-C5-O6 61°; C4-C5-O6-H22 25°; C1-P2-C7-C8 -54°; hydrogen bond O6-H···N12 2.09 Å	0.00
2	C1-P2-C3-C4 -176°; P2-C3-C4-C5 -121°; C3-C4-C5-O6 69°; C4-C5-O6-H22 -77°; C1-P2-C7-C8 -40°; hydrogen bond O6-H···N12 1.98 Å	0.86
3	C1-P2-C3-C4 174°; P2-C3-C4-C5 59°; C3-C4-C5-O6 -76°; C4-C5-O6-H22 70°; C1-P2-C7-C8 -54°	1.39
4	C1-P2-C3-C4 176°; P2-C3-C4-C5 -173°; C3-C4-C5-O6 67°; C4-C5-O6-H22 -175°; C1-P2-C7-C8 -47°	1.56
5	C1-P2-C3-C4 173°; P2-C3-C4-C5 175°; C3-C4-C5-O6 -60°; C4-C5-O6-H22 -66°; C1-P2-C7-C8 -54°	2.14

## C[P@@](CCCO)c1c[nH]cn1

conformer	shape	energy above the lowest (kcal/mol)
1	C1-P2-C3-C4 -179°; P2-C3-C4-C5 -71°; C3-C4-C5-O6 -59°; C4-C5-O6-H21 77°; C1-P2-C7-C8 108°; hydrogen bond O6-H···N11 2.02 Å	0.00
2	C1-P2-C3-C4 172°; P2-C3-C4-C5 63°; C3-C4-C5-O6 -76°; C4-C5-O6-H21 64°; C1-P2-C7-C8 143°	1.96
3	C1-P2-C3-C4 36°; P2-C3-C4-C5 69°; C3-C4-C5-O6 57°; C4-C5-O6-H21 -80°; C1-P2-C7-C8 38°; hydrogen bond O6-H···N11 2.00 Å	2.34
4	C1-P2-C3-C4 172°; P2-C3-C4-C5 -180°; C3-C4-C5-O6 -63°; C4-C5-O6-H21 176°; C1-P2-C7-C8 128°	3.23
5	C1-P2-C3-C4 174°; P2-C3-C4-C5 -178°; C3-C4-C5-O6 -180°; C4-C5-O6-H21 180°; C1-P2-C7-C8 132°	3.41

## C[P@@](CCCO)c1nccc(NN)n1

conformer	shape	energy above the lowest (kcal/mol)
1	C1-P2-C3-C4 -178°; P2-C3-C4-C5 -142°; C3-C4-C5-O6 65°; C4-C5-O6-H24 -11°; C1-P2-C7-N8 64°; hydrogen bond O6-H···N14 1.85 Å; hydrogen bond N12-H···O6 2.24 Å	0.00
2	C1-P2-C3-C4 169°; P2-C3-C4-C5 50°; C3-C4-C5-O6 -96°; C4-C5-O6-H24 40°; C1-P2-C7-N8 -4°; hydrogen bond O6-H···N14 1.94 Å; hydrogen bond N13-H···O6 2.28 Å	1.05
3	C1-P2-C3-C4 48°; P2-C3-C4-C5 177°; C3-C4-C5-O6 61°; C4-C5-O6-H24 66°; C1-P2-C7-N8 32°	3.23
4	C1-P2-C3-C4 -71°; P2-C3-C4-C5 -174°; C3-C4-C5-O6 -64°; C4-C5-O6-H24 65°; C1-P2-C7-N8 32°	3.57
5	C1-P2-C3-C4 -76°; P2-C3-C4-C5 -177°; C3-C4-C5-O6 60°; C4-C5-O6-H24 63°; C1-P2-C7-N8 -146°	3.84